# Heats of reaction, calculated (isolated molecules, 298.15 K, ±0.8 kcal/mol)

reaction,heat of reaction (kcal/mol),Gibbs energy of reaction (kcal/mol)
CC(C)(C)CC=Cc1ccccc1 + Br → CC(C)(C)CC(Br)Cc1ccccc1,-13.7,-2.1
CC(C)(C)CC=Cc1ccccc1 + BrBr → CC(C)(C)CC(Br)C(Br)c1ccccc1,-24.0,-11.6